# Bonds broken and formed, computed (isolated molecules, 298.15 K, bond dissociation enthalpies in kcal/mol, machine-learned potential, ±0.6 kcal/mol)

O=[N+]([O-])NC(=S)NCF + C (methane) -> CF (fluoromethane) + CNC(=S)N[N+](=O)[O-]; broken F-C in O=[N+]([O-])NC(=S)NCF 105.8, C-H in C (methane) 104.7; formed F-C in CF (fluoromethane) 110.3, C-H in CNC(=S)N[N+](=O)[O-] 93.6; ΔH 210.5 - 203.9 = 6.6 kcal/mol

O=[N+]([O-])c1ccc(NC(=S)NCO)cc1 + Cl (hydrogen chloride) -> O=[N+]([O-])c1ccc(Cl)cc1 + NC(=S)NCO; broken C-N in O=[N+]([O-])c1ccc(NC(=S)NCO)cc1 94.4, Cl-H in Cl (hydrogen chloride) 103.0; formed C-Cl in O=[N+]([O-])c1ccc(Cl)cc1 96.7, N-H in NC(=S)NCO 96.8; ΔH 197.4 - 193.5 = 3.9 kcal/mol